**Calculated conformers of C[Si](C)(C)NC(=O)[C@H]1CC[C@H]2CC[C@@H](NN)C[C@@H]21 (isolated molecules, atoms numbered as in the SMILES, hydrogens last, ±0.4 kJ/mol)**

| conformer | shape | relative energy (kJ/mol) |
| --- | --- | --- |
| 1 | C1-Si2-N5-C6 -178°; Si2-N5-C6-O7 -7°; N5-C6-C8-C9 147°; C13-C14-N15-N16 -168°; C14-N15-N16-H41 28°; C10 on C11 equatorial; N15 on C14 axial; C8 on C18 equatorial | 0.00 |
| 2 | C1-Si2-N5-C6 63°; Si2-N5-C6-O7 -3°; N5-C6-C8-C9 148°; C13-C14-N15-N16 -72°; C14-N15-N16-H41 88°; C10 on C11 equatorial; N15 on C14 axial; C8 on C18 equatorial | 1.67 |
| 3 | C1-Si2-N5-C6 66°; Si2-N5-C6-O7 -8°; N5-C6-C8-C9 148°; C13-C14-N15-N16 179°; C14-N15-N16-H41 -92°; C10 on C11 equatorial; N15 on C14 axial; C8 on C18 equatorial | 3.12 |
| 4 | C1-Si2-N5-C6 -61°; Si2-N5-C6-O7 -1°; N5-C6-C8-C9 -62°; C13-C14-N15-N16 -72°; C14-N15-N16-H41 88°; C10 on C11 equatorial; N15 on C14 axial; C8 on C18 equatorial | 4.62 |
| 5 | C1-Si2-N5-C6 -62°; Si2-N5-C6-O7 1°; N5-C6-C8-C9 -88°; C13-C14-N15-N16 -180°; C14-N15-N16-H41 87°; C10 on C11 equatorial; N15 on C14 axial; C8 on C18 equatorial | 12.28 |